## Geometry of C1=C[C@H](Cc2ccccc2)C1, C11H12, computed (isolated molecules, Å, at the energy minimum)

Rotational constants (GHz): 2.992, 0.617, 0.563

23
C1=C[C@H](Cc2ccccc2)C1
C 1.8248 -0.5960 2.7086
C 0.5254 0.8567 -1.4662
H -0.6176 -1.3147 1.4306
C 0.4804 0.5749 -2.8279
H -0.0741 -0.9381 3.7964
C -0.6294 -0.0609 -3.3725
C -1.6442 -0.1252 -1.1883
H -1.4504 1.0210 1.2347
H 2.0980 -1.0897 0.5513
C -1.6939 -0.4098 -2.5479
H 1.3922 1.3515 -1.0465
C -0.4620 0.7563 0.8522
C -0.5350 0.5108 -0.6293
C 1.5224 -0.7993 1.4187
H -2.4761 -0.3975 -0.5506
C 0.0530 -0.4689 1.5986
C 0.4070 -0.2456 3.1061
H -0.6656 -0.2813 -4.4297
H 0.2474 0.7758 3.4538
H -2.5615 -0.9030 -2.9638
H 1.3111 0.8517 -3.4620
H 2.7419 -0.6650 3.2759
H 0.2060 1.5961 1.0577